Computed enthalpies of homolysis of CCC(C)CC(C)C (gas phase, 298.15 K, machine-learned potential, ±0.02 eV):

bond: radicals formed, enthalpy of homolysis (eV)
- C-C: [CH2]C + C[CH]CC(C)C, 3.730
- C-C: C[CH]CC + [CH2]C(C)C, 3.757
- C-C: [CH2]C(C)CC + C[CH]C, 3.768
- C-C: CC[CH]CC(C)C + [CH3], 3.787
- C-C: C[CH]CC(C)CC + [CH3], 3.804
- C-C: [CH3] + [CH2]C(C)CC(C)C, 3.863
- C-H: CCC(C)C[C](C)C + [H], 4.177
- C-H: CC[C](C)CC(C)C + [H], 4.182
- C-H: C[CH]C(C)CC(C)C + [H], 4.277
- C-H: CCC(C)[CH]C(C)C + [H], 4.301
- C-H: [CH2]CC(C)CC(C)C + [H], 4.370
- C-H: [CH2]C(CC)CC(C)C + [H], 4.390
- C-H: [CH2]C(C)CC(C)CC + [H], 4.415